**Electron affinities of radicals (calculated, isolated molecules, 298.15 K, machine-learned potential, ±0.02 eV)**

radical: anion | electron affinity (eV)
- [C]#CC(CS)C(=O)NCC(N)=O: [C-]#CC(CS)C(=O)NCC(N)=O | 3.991
- C#C[C](CS)C(=O)NCC(N)=O: C#C[C-](CS)C(=O)NCC(N)=O | 2.506
- C#CC(C[S])C(=O)NCC(N)=O: C#CC(C[S-])C(=O)NCC(N)=O | 2.969
- C#CC(CS)C(=O)[N]CC(N)=O: C#CC(CS)C(=O)[N-]CC(N)=O | 3.649
- C#CC(CS)C(=O)N[CH]C(N)=O: C#CC(CS)C(=O)N[CH-]C(N)=O | 1.691
- C#CC(CS)C(=O)NCC([NH])=O: C#CC(CS)C(=O)NCC([NH-])=O | 3.374
- N#Cc1ccc2cc([O])oc2c1: N#Cc1ccc2cc([O-])oc2c1 | 3.008